## Acidities (calculated, isolated molecules, 298.15 K, ±2 kJ/mol)

### CC#CC1COC(=O)C1C#N

{"ion_formed": "CC#CC1COC(=O)[C-]1C#N", "atom": "C", "deprotonation_enthalpy_kj_per_mol": 1403.7}

### CC#CC1COC(=O)C1F

{"ion_formed": "CC#CC1COC(=O)[C-]1F", "atom": "C", "deprotonation_enthalpy_kj_per_mol": 1524.4}

### CC#CC1COC(=O)C1c1ccc(OC)cc1

{"ion_formed": "CC#CC1COC(=O)[C-]1c1ccc(OC)cc1", "atom": "C", "deprotonation_enthalpy_kj_per_mol": 1464.2}

### CC(=O)C1C(=O)OCC1[SiH3]

{"ion_formed": "CC(=O)[C-]1C(=O)OCC1[SiH3]", "atom": "C", "deprotonation_enthalpy_kj_per_mol": 1386.8}

### CC(=O)C1COC(=O)C1CF

{"ion_formed": "[CH2-]C(=O)C1COC(=O)C1CF", "atom": "C", "deprotonation_enthalpy_kj_per_mol": 1457.6}
{"ion_formed": "CC(=O)[C-]1COC(=O)C1CF", "atom": "C", "deprotonation_enthalpy_kj_per_mol": 1460.4}
{"ion_formed": "CC(=O)C1COC(=O)[C-]1CF", "atom": "C", "deprotonation_enthalpy_kj_per_mol": 1463.7}

### CC(=O)C1COC(=O)C1F

{"ion_formed": "CC(=O)[C-]1COC(=O)C1F", "atom": "C", "deprotonation_enthalpy_kj_per_mol": 1416.3}
{"ion_formed": "[CH2-]C(=O)C1COC(=O)C1F", "atom": "C", "deprotonation_enthalpy_kj_per_mol": 1464.4}
{"ion_formed": "CC(=O)C1COC(=O)[C-]1F", "atom": "C", "deprotonation_enthalpy_kj_per_mol": 1492.0}

### CC(=O)CC1COC(=O)C1

{"ion_formed": "CC(=O)[CH-]C1COC(=O)C1", "atom": "C", "deprotonation_enthalpy_kj_per_mol": 1469.7}
{"ion_formed": "[CH2-]C(=O)CC1COC(=O)C1", "atom": "C", "deprotonation_enthalpy_kj_per_mol": 1488.1}
{"ion_formed": "CC(=O)CC1[CH-]C(=O)OC1", "atom": "C", "deprotonation_enthalpy_kj_per_mol": 1516.1}

### CC(=O)CC1COC(=O)C1c1ccc(Cl)cc1

{"ion_formed": "CC(=O)CC1COC(=O)[C-]1c1ccc(Cl)cc1", "atom": "C", "deprotonation_enthalpy_kj_per_mol": 1421.1}
{"ion_formed": "CC(=O)[CH-]C1COC(=O)C1c1ccc(Cl)cc1", "atom": "C", "deprotonation_enthalpy_kj_per_mol": 1439.2}
{"ion_formed": "[CH2-]C(=O)CC1COC(=O)C1c1ccc(Cl)cc1", "atom": "C", "deprotonation_enthalpy_kj_per_mol": 1473.8}

### CC(=O)NC1C(=O)OCC1CN

{"ion_formed": "CC(=O)[N-]C1C(=O)OCC1CN", "atom": "N", "deprotonation_enthalpy_kj_per_mol": 1445.5}
{"ion_formed": "CC(=O)N[C-]1C(=O)OCC1CN", "atom": "C", "deprotonation_enthalpy_kj_per_mol": 1491.1}
{"ion_formed": "[CH2-]C(=O)NC1C(=O)OCC1CN", "atom": "C", "deprotonation_enthalpy_kj_per_mol": 1517.5}

### CC(=O)NC1COC(=O)C1C#N

{"ion_formed": "CC(=O)NC1COC(=O)[C-]1C#N", "atom": "C", "deprotonation_enthalpy_kj_per_mol": 1367.9}
{"ion_formed": "CC(=O)[N-]C1COC(=O)C1C#N", "atom": "N", "deprotonation_enthalpy_kj_per_mol": 1405.2}
{"ion_formed": "[CH2-]C(=O)NC1COC(=O)C1C#N", "atom": "C", "deprotonation_enthalpy_kj_per_mol": 1487.1}

### CC(=O)NC1COC(=O)C1S

{"ion_formed": "CC(=O)NC1COC(=O)C1[S-]", "atom": "S", "deprotonation_enthalpy_kj_per_mol": 1369.6}
{"ion_formed": "CC(=O)[N-]C1COC(=O)C1S", "atom": "N", "deprotonation_enthalpy_kj_per_mol": 1422.9}
{"ion_formed": "CC(=O)NC1COC(=O)[C-]1S", "atom": "C", "deprotonation_enthalpy_kj_per_mol": 1447.6}
{"ion_formed": "[CH2-]C(=O)NC1COC(=O)C1S", "atom": "C", "deprotonation_enthalpy_kj_per_mol": 1520.0}

### CC(=O)OC1C(=O)OCC1Cc1ccccc1

{"ion_formed": "[CH2-]C(=O)OC1C(=O)OCC1Cc1ccccc1", "atom": "C", "deprotonation_enthalpy_kj_per_mol": 1505.0}
{"ion_formed": "CC(=O)O[C-]1C(=O)OCC1Cc1ccccc1", "atom": "C", "deprotonation_enthalpy_kj_per_mol": 1506.6}